## Enthalpies of isomers (computed, gas phase, 298.15 K)

### C11H11N5O2 (±3 kJ/mol)

isomer: enthalpy above the lowest of these (kJ/mol)
COc1cnc(/N=C/c2ncccc2C(N)=O)[nH]1: 23
O=C(Nc1conn1)Nc1cccc2c1NCC2: 85
Cc1ncnnc1[C@@H](/C=N\O)Oc1ccccn1: 264
OCc1ccnc2c[nH]c(COc3ncn[nH]3)c12: 57
CN(Cc1cccc([N+](=O)[O-])c1)c1cnncn1: 355
O=C(Nc1ccnc(CO)c1)Nc1cccnn1: 0

### C11H9F3O4 (±3 kJ/mol)

COC(=O)c1c(OC(F)(F)F)cccc1C(C)=O: 48
COC(=O)COC(=O)c1cccc(C(F)(F)F)c1: 0
O=C(CO)OC(=O)Cc1ccc(C(F)(F)F)cc1: 11

### C10H16N6O4 (±1.3 kJ/mol)

C[C@@](O)(c1cncnn1)N1CCCN[C@]1(CO)[N+](=O)[O-]: 7
C[C@@](O)(c1cncnn1)N1CCCN[C@@]1(CO)[N+](=O)[O-]: 0